Bond dissociation enthalpies of C(=Cc1cccc2ccccc12)c1ccnnc1 (calculated, isolated molecules, 298.15 K, ±3 kJ/mol)

| bond | radicals formed | bond dissociation enthalpy (kJ/mol) |
| --- | --- | --- |
| C-C | [CH]=Cc1cccc2ccccc12 + [c]1ccnnc1 | 489.2 |
| C-C | [CH]=Cc1ccnnc1 + [c]1cccc2ccccc12 | 487.7 |
| C-H | [c]1ccc(C=Cc2ccnnc2)c2ccccc12 + [H] (hydrogen atom) | 474.2 |
| C-H | [c]1cccc2c(C=Cc3ccnnc3)cccc12 + [H] (hydrogen atom) | 473.4 |
| C-H | [c]1ccc2c(C=Cc3ccnnc3)cccc2c1 + [H] (hydrogen atom) | 472.7 |
| C-H | [c]1cc(C=Cc2ccnnc2)c2ccccc2c1 + [H] (hydrogen atom) | 472.5 |
| C-H | [c]1ccc2cccc(C=Cc3ccnnc3)c2c1 + [H] (hydrogen atom) | 471.8 |
| C-H | [c]1ccc2ccccc2c1C=Cc1ccnnc1 + [H] (hydrogen atom) | 470.7 |
| C-H | [c]1cccc2cccc(C=Cc3ccnnc3)c12 + [H] (hydrogen atom) | 466.1 |
| C-H | [c]1cnncc1C=Cc1cccc2ccccc12 + [H] (hydrogen atom) | 463.1 |
| C-H | [c]1cc(C=Cc2cccc3ccccc23)cnn1 + [H] (hydrogen atom) | 455.1 |
| C-H | [c]1nnccc1C=Cc1cccc2ccccc12 + [H] (hydrogen atom) | 446.8 |
| C-H | [C](=Cc1cccc2ccccc12)c1ccnnc1 + [H] (hydrogen atom) | 437.2 |
| C-H | [C](=Cc1ccnnc1)c1cccc2ccccc12 + [H] (hydrogen atom) | 416.5 |